Bond dissociation enthalpy by substituent, computed (isolated molecules, 298.15 K, ±2 kJ/mol)

substituent,molecule,product,bond dissociation enthalpy (kJ/mol)
hydroxy,O=C(O)CCc1cccc(O)c1,[CH2]CC(=O)O + Oc1c[c]ccc1,432.8
methoxycarbonyl,COC(=O)c1cccc(CCC(=O)O)c1,COC(=O)c1c[c]ccc1 + [CH2]CC(=O)O,433.5
methyl,Cc1cccc(CCC(=O)O)c1,Cc1c[c]ccc1 + [CH2]CC(=O)O,430.3
methoxy,COc1cccc(CCC(=O)O)c1,COc1c[c]ccc1 + [CH2]CC(=O)O,431.9
nitro,O=C(O)CCc1cccc([N+](=O)[O-])c1,[CH2]CC(=O)O + O=[N+]([O-])c1c[c]ccc1,436.4
amino,Nc1cccc(CCC(=O)O)c1,Nc1c[c]ccc1 + [CH2]CC(=O)O,430.8
trifluoromethyl,O=C(O)CCc1cccc(C(F)(F)F)c1,[CH2]CC(=O)O + FC(F)(F)c1c[c]ccc1,434.8
tert-butyl,CC(C)(C)c1cccc(CCC(=O)O)c1,CC(C)(C)c1c[c]ccc1 + [CH2]CC(=O)O,431.7

substituent,molecule,product,bond dissociation enthalpy (kJ/mol)
ethynyl,C#CN1CC(NC(C)=O)CC1=O,C#CN1C[C](NC(C)=O)CC1=O + [H],391.7
methoxycarbonyl,COC(=O)N1CC(NC(C)=O)CC1=O,COC(=O)N1C[C](NC(C)=O)CC1=O + [H],393.1
methyl,CC(=O)NC1CC(=O)N(C)C1,CC(=O)N[C]1CC(=O)N(C)C1 + [H],390.9
bromo,CC(=O)NC1CC(=O)N(Br)C1,CC(=O)N[C]1CC(=O)N(Br)C1 + [H],392.4
methoxy,CON1CC(NC(C)=O)CC1=O,CON1C[C](NC(C)=O)CC1=O + [H],392.6
nitro,CC(=O)NC1CC(=O)N([N+](=O)[O-])C1,CC(=O)N[C]1CC(=O)N([N+](=O)[O-])C1 + [H],393.5
acetyl,CC(=O)NC1CC(=O)N(C(C)=O)C1,CC(=O)N[C]1CC(=O)N(C(C)=O)C1 + [H],392.1
carboxy,CC(=O)NC1CC(=O)N(C(=O)O)C1,CC(=O)N[C]1CC(=O)N(C(=O)O)C1 + [H],390.2